## Computed bonds broken and formed (isolated molecules, 298.15 K, bond dissociation enthalpies in kcal/mol, from a machine-learned potential, ±0.5 kcal/mol)

CC(C)CCC(C)O + OO → CC(O)CCC(C)O + CO
Broken: C-C in CC(C)CCC(C)O 87.9, O-O in OO 50.1
Formed: C-O in CC(O)CCC(C)O 96.8, C-O in CO 91.8
ΔH = 138.0 - 188.6 = -50.6 kcal/mol

CC(C=O)CCN(C)C + F → CC(F)C=O + CCN(C)C
Broken: C-C in CC(C=O)CCN(C)C 79.5, F-H in F 136.3
Formed: C-F in CC(F)C=O 102.1, C-H in CCN(C)C 101.1
ΔH = 215.8 - 203.2 = 12.6 kcal/mol

CC(C=O)CC[N+](=O)[O-] + OO → O=CC(O)CC[N+](=O)[O-] + CO
Broken: C-C in CC(C=O)CC[N+](=O)[O-] 81.6, O-O in OO 50.1
Formed: C-O in O=CC(O)CC[N+](=O)[O-] 88.4, C-O in CO 91.8
ΔH = 131.7 - 180.2 = -48.5 kcal/mol

CC(CCBr)C(=O)O + [H][H] → O + CC(C=O)CCBr
Broken: O-C in CC(CCBr)C(=O)O 109.7, H-H in [H][H] 104.1
Formed: O-H in O 118.6, C-H in CC(C=O)CCBr 89.7
ΔH = 213.8 - 208.3 = 5.5 kcal/mol